**Reaction enthalpies from bond strengths (computed, isolated molecules, 298.15 K, bond dissociation enthalpies in kJ/mol, machine-learned potential, ±2 kJ/mol)**

N#CCCC(N)(O)[N+](=O)[O-] + Cl (hydrogen chloride) → N#CCC(Cl)C(N)(O)[N+](=O)[O-] + [H][H] (hydrogen); broken C-H in N#CCCC(N)(O)[N+](=O)[O-] 428.9, Cl-H in Cl (hydrogen chloride) 431.1; formed C-Cl in N#CCC(Cl)C(N)(O)[N+](=O)[O-] 349.6, H-H in [H][H] (hydrogen) 435.4; ΔH 860.0 - 785.0 = 75.0 kJ/mol